## Reaction energies (calculated, gas phase, 298.15 K, ±0.9 kcal/mol)

reaction: type; reaction enthalpy (kcal/mol); ΔG (kcal/mol)
O=C(C1CCOC1)N1CCC2CCOC2C1 + chlorine, ClCl ⇌ O=C(C1CCOC1Cl)N1CCC2CCOC2C1 + hydrogen chloride, Cl: chlorination of a saturated carbon; -33.5; -32.9
O=C(C1Cc2ccccc2O1)C1(CC2CCSS2)CCNCN1 + hydrogen, [H][H] ⇌ OC(C1Cc2ccccc2O1)C1(CC2CCSS2)CCNCN1: hydrogenation of the C=O bond; -12.1; -3.6
O=C(CBr)c1cnns1 + methane, C ⇌ bromomethane, CBr + CC(=O)c1cnns1: exchange of groups with methane; -0.6; -2.2
O=C(CBr)c1nn[nH]n1 + hydrogen chloride, Cl ⇌ O=C(CCl)c1nn[nH]n1 + hydrogen bromide, Br: exchange of bromine for chlorine; 2.8; 2.6
O=C(CC(=O)Oc1nnccc1C(=O)O)Nc1cc[nH]n1 + methylamine, CN ⇌ CNC(=O)c1ccnnc1OC(=O)CC(=O)Nc1cc[nH]n1 + water, O: condensation of the acid with methylamine; -10.8; -9.5